**Calculated enthalpies of isomers of C4H6N2O3 (isolated molecules, 298.15 K, ±0.19 kcal/mol)**

isomer: enthalpy above the lowest of these (kcal/mol)
O=CC/N=C\C[N+](=O)[O-]: 2.1
O=CC/N=C/C[N+](=O)[O-]: 0.0